## Computed bonds broken and formed (isolated molecules, 298.15 K, bond dissociation enthalpies in kJ/mol, machine-learned potential, ±2 kJ/mol)

Cc1nnn(C)n1 + methane, C -> ethane, CC + Cn1ncnn1; broken C-C in Cc1nnn(C)n1 480, C-H in methane, C 438; formed C-C in ethane, CC 377, C-H in Cn1ncnn1 507; ΔH 918 - 884 = 34 kJ/mol

CC(=O)OCC(=N)N + hydrogen chloride, Cl -> N=C(N)COC(=O)CCl + hydrogen, [H][H]; broken C-H in CC(=O)OCC(=N)N 413, Cl-H in hydrogen chloride, Cl 431; formed C-Cl in N=C(N)COC(=O)CCl 317, H-H in hydrogen, [H][H] 435; ΔH 844 - 752 = 92 kJ/mol